Enthalpies of homolysis of CC#Cc1cnc[nH]1 (computed, gas phase, 298.15 K, ±0.5 kcal/mol):

bond	radicals formed	enthalpy of homolysis (kcal/mol)
C-C	methyl radical ([CH3]) + [C]#Cc1cnc[nH]1	117.5
C-C	[C]#CC + [c]1cnc[nH]1	147.7
C-H	[CH2]C#Cc1cnc[nH]1 + hydrogen atom ([H])	87.8
C-H	CC#Cc1[c]nc[nH]1 + hydrogen atom ([H])	118.0
C-H	CC#Cc1cn[c][nH]1 + hydrogen atom ([H])	116.5
N-H	CC#CC1=CN=C[N]1 + hydrogen atom ([H])	92.8